Geometry, calculated (isolated molecules, Å, at the energy minimum)

39
C12H23FN2O
H -1.307 3.447 1.645
H 2.485 -2.920 -1.632
H 3.227 -1.960 1.829
H 1.014 1.920 2.641
C 2.154 -1.926 -1.321
H 0.172 4.016 0.884
H 2.706 -0.554 0.048
H 0.110 -2.464 -1.779
H 0.293 -0.074 -1.615
C -1.649 2.003 -1.031
H -1.045 -0.872 0.831
C -2.228 -0.975 -0.950
H -3.185 -0.774 -0.465
O 1.314 -2.366 1.347
H 0.825 -3.855 0.004
C -1.071 -0.382 -0.145
H -2.646 1.837 -1.433
C -0.637 3.292 0.796
H 2.334 -1.243 -2.152
H 0.731 1.762 0.156
C 2.686 -2.331 0.963
H -2.255 -0.549 -1.953
H -2.158 1.168 0.822
H -0.637 1.336 2.850
H -2.127 -2.056 -1.047
N 0.242 -0.589 -0.744
C -1.416 3.430 -0.528
C 0.665 -1.964 -0.971
H -2.360 3.954 -0.395
C 0.230 1.314 2.185
H -0.504 -2.879 0.635
H 3.012 -3.353 0.734
F -0.767 1.748 -2.101
C 0.522 -2.834 0.275
H 0.589 0.286 2.122
C -0.137 1.846 0.814
H -0.849 3.967 -1.286
C -1.296 1.103 0.144
N 2.962 -1.508 -0.180
SMILES: C[C@@H]1CC[C@@H](F)[C@H]1[C@@H](C)N[C@H]1CNCOC1

30
C9H17FN2O
C -1.130 0.298 -0.792
C -0.824 -1.102 -1.330
H 1.288 1.038 2.634
H 1.108 -0.431 -2.056
H 2.087 -1.472 1.504
H -0.421 -1.007 1.186
H 0.626 -0.481 3.264
H 0.474 3.722 -0.777
O 1.612 2.162 0.596
H 2.463 -2.142 -0.848
H -0.989 2.903 -0.893
H -3.271 0.025 -0.927
C 0.650 -1.341 -1.660
H 2.360 -0.108 0.426
H 0.720 -2.100 -2.439
H -1.060 0.976 -1.641
C 0.564 1.914 0.020
H -0.458 0.844 2.830
H -2.785 1.383 0.098
H -1.166 -1.867 -0.632
C 1.480 -1.836 -0.486
C 1.653 -0.895 0.686
N 0.014 2.832 -0.873
C 0.465 0.334 2.558
F 0.866 -3.008 -0.012
C 0.354 -0.241 1.153
H -2.604 -0.272 0.679
N -0.119 0.741 0.169
H -1.423 -1.232 -2.233
C -2.532 0.366 -0.203
SMILES: C[C@@H]1CC[C@H](F)C[C@@H](C)N1C(N)=O